Computed positions (Å), a relaxed molecule. Atoms in the order of the SMILES, hydrogens last

{"atoms": ["C", "S", "O", "O", "C", "O", "C", "C", "C", "O", "H", "H", "H", "H", "H", "H", "H", "H", "H", "H"],
 "positions": [[-1.91, 0.7, -1.16], [-1.79, -0.52, 0.1], [-0.87, -1.53, -0.34], [-3.11, -0.89, 0.54], [-1.03, 0.37, 1.47], [0.24, 0.84, 1.11], [1.27, -0.04, 1.38], [2.19, -0.34, 0.48], [2.12, 0.1, -0.96], [1.66, -0.96, -1.79], [-2.59, 1.48, -0.84], [-2.3, 0.18, -2.04], [-0.91, 1.09, -1.36], [-1.67, 1.22, 1.7], [-1.02, -0.34, 2.3], [1.27, -0.43, 2.39], [2.99, -1.0, 0.78], [1.48, 0.98, -1.05], [3.11, 0.36, -1.32], [0.85, -1.29, -1.39]]}

Bonds of each atom but hydrogen, with their lengths:
C1: S2 1.76, H11 1.08, H12 1.09, H13 1.09
S2: C1 1.76, O3 1.44, O4 1.44, C5 1.80
O3: S2 1.44
O4: S2 1.44
C5: S2 1.80, O6 1.40, H14 1.09, H15 1.09
O6: C5 1.40, C7 1.38
C7: O6 1.38, C8 1.32, H16 1.08
C8: C7 1.32, C9 1.51, H17 1.08
C9: C8 1.51, O10 1.42, H18 1.09, H19 1.09
O10: C9 1.42, H20 0.96

Double bonds: S2=O3, S2=O4, C7=C8

SMILES: CS(=O)(=O)CO/C=C\CO